Calculated positions (Å), molecules relaxed and distorted. Atoms in the order of the SMILES, hydrogens last

# C#C/C(C)=C\C(=O)O

Relaxed:
atom x y z
C1 0.921 -2.007 1.481
C2 0.616 -1.173 0.665
C3 0.349 -0.265 -0.403
C4 1.058 -0.569 -1.692
C5 -0.472 0.795 -0.296
C6 -1.202 1.160 0.929
O7 -1.173 0.595 1.991
O8 -1.953 2.267 0.717
H9 1.153 -2.712 2.240
H10 0.809 0.161 -2.458
H11 0.783 -1.564 -2.041
H12 2.135 -0.570 -1.533
H13 -0.625 1.437 -1.151
H14 -2.399 2.447 1.554

5.5 kcal/mol higher:
atom x y z
C1 0.925 -2.013 1.502
C2 0.629 -1.170 0.641
C3 0.314 -0.243 -0.389
C4 1.031 -0.568 -1.684
C5 -0.503 0.811 -0.302
C6 -1.200 1.152 0.926
O7 -1.208 0.609 1.968
O8 -1.939 2.299 0.703
H9 1.140 -2.732 2.262
H10 0.781 0.189 -2.441
H11 0.819 -1.538 -2.078
H12 2.153 -0.547 -1.521
H13 -0.589 1.469 -1.188
H14 -2.376 2.430 1.574

# C=C[C@@H](O/C=C\[N+](=O)[O-])[Si](C)(C)C

273.1 kcal/mol higher:
atom x y z
C1 -1.092 1.079 -2.156
C2 -1.292 1.232 -0.965
C3 -0.986 0.374 0.143
O4 -0.534 -0.962 -0.426
C5 -1.559 -1.531 -0.491
C6 -1.446 -2.849 -0.938
N7 -0.296 -3.784 -1.296
O8 -0.413 -4.995 -1.787
O9 0.963 -3.326 -1.235
Si10 0.957 1.117 1.001
C11 2.295 0.835 -0.209
C12 1.131 -0.102 2.526
C13 0.549 2.680 1.430
H14 -0.709 0.108 -2.540
H15 -1.472 1.823 -3.182
H16 -1.651 2.260 -0.616
H17 -1.558 0.157 0.681
H18 -2.601 -1.343 -0.550
H19 -2.374 -3.453 -1.275
H20 3.115 1.164 0.072
H21 2.095 0.029 -0.701
H22 1.996 1.474 -1.241
H23 0.392 -0.083 3.129
H24 1.370 -1.245 2.221
H25 1.893 0.044 3.009
H26 -0.451 2.907 2.227
H27 0.149 3.282 0.720
H28 1.455 3.128 2.127

Relaxed:
atom x y z
C1 -1.099 0.958 -2.290
C2 -1.248 1.252 -0.998
C3 -0.814 0.386 0.136
O4 -0.485 -0.950 -0.303
C5 -1.521 -1.720 -0.611
C6 -1.461 -2.992 -1.034
N7 -0.249 -3.729 -1.239
O8 -0.384 -4.897 -1.595
O9 0.829 -3.177 -1.055
Si10 0.787 1.006 0.983
C11 2.151 0.881 -0.273
C12 1.102 -0.106 2.442
C13 0.492 2.768 1.522
H14 -0.655 0.026 -2.610
H15 -1.420 1.652 -3.053
H16 -1.687 2.200 -0.706
H17 -1.614 0.323 0.883
H18 -2.506 -1.275 -0.505
H19 -2.349 -3.557 -1.247
H20 3.106 1.177 0.162
H21 2.241 -0.147 -0.625
H22 1.956 1.521 -1.133
H23 0.286 -0.062 3.164
H24 1.211 -1.139 2.112
H25 2.019 0.180 2.958
H26 -0.364 2.846 2.195
H27 0.310 3.421 0.667
H28 1.363 3.154 2.053